Reaction enthalpies from bond strengths, computed (gas phase, 298.15 K, bond dissociation enthalpies in kJ/mol, ±3 kJ/mol)

COCC1C=CC(Cc2ccccc2)C=C1 + bromine (BrBr) → COCBr + BrC1C=CC(Cc2ccccc2)C=C1
Broken: C-C in COCC1C=CC(Cc2ccccc2)C=C1 266.8, Br-Br in bromine (BrBr) 192.5
Formed: C-Br in COCBr 290.0, C-Br in BrC1C=CC(Cc2ccccc2)C=C1 201.5
ΔH = 459.3 - 491.5 = -32.2 kJ/mol

COCC1C=CC(SC)C=C1 + hydrogen chloride (Cl) → CSC1C=CC(Cl)C=C1 + dimethyl ether (COC)
Broken: C-C in COCC1C=CC(SC)C=C1 256.8, Cl-H in hydrogen chloride (Cl) 431.1
Formed: C-Cl in CSC1C=CC(Cl)C=C1 250.4, C-H in dimethyl ether (COC) 402.0
ΔH = 687.9 - 652.4 = 35.5 kJ/mol